Deprotonation enthalpies of ON=C(O)C[SiH3], computed (isolated molecules, 298.15 K, machine-learned potential, ±0.018 eV):

ion formed: atom; deprotonation enthalpy (eV)
[O-]C(C[SiH3])=NO: O; 14.592